Isomers, computed (isolated molecules, 298.15 K)

C11H18N6O (±1.2 kJ/mol)

| isomer | relative enthalpy (kJ/mol) |
| --- | --- |
| O=C(Nc1nn[nH]n1)[C@H]1CN[C@H]2CCCC[C@H]2C1 | 16 |
| O=C(Nc1nn[nH]n1)[C@H]1CN[C@@H]2CCCC[C@@H]2C1 | 11 |
| O=C(Nc1nn[nH]n1)[C@H]1CN[C@H]2CCCC[C@@H]2C1 | 1 |
| O=C(Nc1nn[nH]n1)[C@H]1CN[C@@H]2CCCC[C@H]2C1 | 0 |

C7H12F3P (±0.9 kJ/mol)

| isomer | relative enthalpy (kJ/mol) |
| --- | --- |
| CP(C)[C@H]1CC[C@H]1C(F)(F)F | 10 |
| CP(C)[C@H]1CC[C@@H]1C(F)(F)F | 0 |

C5H7N3O3 (±0.9 kJ/mol)

| isomer | relative enthalpy (kJ/mol) |
| --- | --- |
| [N-]=[N+]=C[C@H]1C[C@@H]([N+](=O)[O-])CO1 | 1 |
| [N-]=[N+]=C[C@H]1C[C@H]([N+](=O)[O-])CO1 | 0 |

C8H7F3O3 (±1 kJ/mol)

| isomer | relative enthalpy (kJ/mol) |
| --- | --- |
| O=C(O)[C@@H]1C=C[C@H](OC(F)(F)F)C=C1 | 1 |
| O=C(O)[C@@H]1C=C[C@@H](OC(F)(F)F)C=C1 | 0 |

C19H17N3OS (±4 kJ/mol)

| isomer | relative enthalpy (kJ/mol) |
| --- | --- |
| O=C(c1ccccc1)[C@H]1CC[C@@H]1C#Cc1nnc2c(n1)CCCS2 | 424 |
| Nc1c(NC(=O)c2cccc3ccccc23)ncc2c1CCSC2 | 0 |

C8H12N4O4 (±1.1 kJ/mol)

| isomer | relative enthalpy (kJ/mol) |
| --- | --- |
| CO[C@H]1NCO[C@@H](C)[C@H]1C(=O)c1nnon1 | 12 |
| CO[C@H]1NCO[C@H](C)[C@@H]1C(=O)c1nnon1 | 7 |
| CO[C@H]1NCO[C@H](C)[C@H]1C(=O)c1nnon1 | 4 |
| CO[C@H]1NCO[C@@H](C)[C@@H]1C(=O)c1nnon1 | 0 |

C5H11NO3 (±0.8 kJ/mol)

| isomer | relative enthalpy (kJ/mol) |
| --- | --- |
| CO[C@](N)(O)C[C@H]1CO1 | 1 |
| CO[C@](N)(O)C[C@@H]1CO1 | 0 |

C13H14N4O2S2 (±4 kJ/mol)

| isomer | relative enthalpy (kJ/mol) |
| --- | --- |
| CSc1c(S)cncc1CO[C@H]1Cc2cnnnc2CO1 | 262 |
| O=C(Nc1cccc2ccnnc12)[C@H]1C[C@@H](S)S[C@@H]1NO | 168 |
| O=S(=O)(N[C@H]1CCCSc2cnccc21)c1cccnn1 | 160 |
| O=C(Oc1cccnc1)[C@H]1CSC[C@@H]1CSc1cn[nH]n1 | 105 |
| Cc1nc(SC2Cc3ccccc3C2)nc(S(N)(=O)=O)n1 | 0 |